## Conformers, calculated (isolated molecules, atoms numbered as in the SMILES, hydrogens last, ±0.1 kcal/mol)

### O=C(CCO)CC(=O)c1ccc(C(F)(F)F)cc1

conformer	shape	energy above the lowest (kcal/mol)
1	O1-C2-C3-C4 -9°; C2-C3-C4-O5 65°; C3-C4-O5-H23 -66°; O1-C2-C6-C7 99°; C2-C6-C7-O8 91°; hydrogen bond O5-H···O1 2.17 Å	0.00
2	O1-C2-C3-C4 8°; C2-C3-C4-O5 -65°; C3-C4-O5-H23 67°; O1-C2-C6-C7 -101°; C2-C6-C7-O8 -91°; hydrogen bond O5-H···O1 2.18 Å	0.04
3	O1-C2-C3-C4 2°; C2-C3-C4-O5 -63°; C3-C4-O5-H23 68°; O1-C2-C6-C7 114°; C2-C6-C7-O8 101°; hydrogen bond O5-H···O1 2.19 Å	0.40
4	O1-C2-C3-C4 -8°; C2-C3-C4-O5 64°; C3-C4-O5-H23 -67°; O1-C2-C6-C7 103°; C2-C6-C7-O8 3°; hydrogen bond O5-H···O1 2.16 Å	0.87

### O=C(CCO)CC(=O)c1ccc([N+](=O)[O-])cc1

conformer	shape	energy above the lowest (kcal/mol)
1	O1-C2-C3-C4 4°; C2-C3-C4-O5 63°; C3-C4-O5-H22 -71°; O1-C2-C6-C7 -99°; C2-C6-C7-O8 -92°; hydrogen bond O5-H···O1 2.26 Å	0.00
2	O1-C2-C3-C4 -7°; C2-C3-C4-O5 64°; C3-C4-O5-H22 -67°; O1-C2-C6-C7 102°; C2-C6-C7-O8 3°; hydrogen bond O5-H···O1 2.17 Å	0.65
3	O1-C2-C3-C4 -5°; C2-C3-C4-O5 -62°; C3-C4-O5-H22 72°; O1-C2-C6-C7 -25°; C2-C6-C7-O8 -100°; hydrogen bond O5-H···O1 2.25 Å	1.13
4	O1-C2-C3-C4 118°; C2-C3-C4-O5 62°; C3-C4-O5-H22 40°; O1-C2-C6-C7 122°; C2-C6-C7-O8 86°; hydrogen bond O5-H···O8 2.11 Å	1.18
5	O1-C2-C3-C4 -4°; C2-C3-C4-O5 -62°; C3-C4-O5-H22 73°; O1-C2-C6-C7 -33°; C2-C6-C7-O8 -97°; hydrogen bond O5-H···O1 2.25 Å	1.19

### O=C(CCO)CC(=O)c1ccccc1

conformer	shape	energy above the lowest (kcal/mol)
1	O1-C2-C3-C4 5°; C2-C3-C4-O5 -64°; C3-C4-O5-H19 67°; O1-C2-C6-C7 120°; C2-C6-C7-O8 101°; hydrogen bond O5-H···O1 2.18 Å	0.00
2	O1-C2-C3-C4 -10°; C2-C3-C4-O5 64°; C3-C4-O5-H19 -66°; O1-C2-C6-C7 103°; C2-C6-C7-O8 3°; hydrogen bond O5-H···O1 2.14 Å	0.22
3	O1-C2-C3-C4 117°; C2-C3-C4-O5 62°; C3-C4-O5-H19 36°; O1-C2-C6-C7 123°; C2-C6-C7-O8 84°; hydrogen bond O5-H···O8 2.02 Å	0.79
4	O1-C2-C3-C4 -7°; C2-C3-C4-O5 65°; C3-C4-O5-H19 -64°; O1-C2-C6-C7 -103°; C2-C6-C7-O8 -4°; hydrogen bond O5-H···O1 2.17 Å	1.04
5	O1-C2-C3-C4 -63°; C2-C3-C4-O5 -59°; C3-C4-O5-H19 -59°; O1-C2-C6-C7 114°; C2-C6-C7-O8 89°	1.18

### O=C(CCO)CC(=O)c1ccncc1

conformer	shape	energy above the lowest (kcal/mol)
1	O1-C2-C3-C4 -1°; C2-C3-C4-O5 -62°; C3-C4-O5-H19 69°; O1-C2-C6-C7 103°; C2-C6-C7-O8 93°; hydrogen bond O5-H···O1 2.22 Å	0.00
2	O1-C2-C3-C4 -1°; C2-C3-C4-O5 -63°; C3-C4-O5-H19 69°; O1-C2-C6-C7 108°; C2-C6-C7-O8 99°; hydrogen bond O5-H···O1 2.22 Å	0.04
3	O1-C2-C3-C4 -119°; C2-C3-C4-O5 -74°; C3-C4-O5-H19 91°; O1-C2-C6-C7 76°; C2-C6-C7-O8 90°; hydrogen bond O5-H···O8 1.90 Å	0.40
4	O1-C2-C3-C4 -64°; C2-C3-C4-O5 -59°; C3-C4-O5-H19 -63°; O1-C2-C6-C7 114°; C2-C6-C7-O8 91°	1.01
5	O1-C2-C3-C4 -133°; C2-C3-C4-O5 60°; C3-C4-O5-H19 -99°; O1-C2-C6-C7 76°; C2-C6-C7-O8 86°; hydrogen bond O5-H···O8 2.01 Å	1.56

### O=C(CCl)CC(=O)C1CCC1

conformer	shape	energy above the lowest (kcal/mol)
1	O1-C2-C3-Cl4 -148°; O1-C2-C5-C6 -122°; C2-C5-C6-O7 11°; C5-C6-C8-C9 78°	0.00
2	O1-C2-C3-Cl4 144°; O1-C2-C5-C6 114°; C2-C5-C6-O7 7°; C5-C6-C8-C9 79°	0.59
3	O1-C2-C3-Cl4 150°; O1-C2-C5-C6 127°; C2-C5-C6-O7 -24°; C5-C6-C8-C9 174°	0.95
4	O1-C2-C3-Cl4 130°; O1-C2-C5-C6 103°; C2-C5-C6-O7 25°; C5-C6-C8-C9 -178°	0.97

### O=C(CCl)CC(=O)c1ccncc1

conformer	shape	energy above the lowest (kcal/mol)
1	O1-C2-C3-Cl4 150°; O1-C2-C5-C6 120°; C2-C5-C6-O7 -8°; C5-C6-C8-C9 1°	0.00
2	O1-C2-C3-Cl4 152°; O1-C2-C5-C6 120°; C2-C5-C6-O7 -9°; C5-C6-C8-C9 -176°	0.00
3	O1-C2-C3-Cl4 113°; O1-C2-C5-C6 97°; C2-C5-C6-O7 86°; C5-C6-C8-C9 -165°	0.75